**Reaction enthalpies from bond strengths, calculated (gas phase, 298.15 K, bond dissociation enthalpies in kJ/mol, ±2 kJ/mol)**

CS(=O)C(Br)CO + C -> CCC(Br)S(C)=O + O
Broken: C-O in CS(=O)C(Br)CO 401, C-H in C 438
Formed: C-C in CCC(Br)S(C)=O 375, O-H in O 496
ΔH = 839 - 871 = -32 kJ/mol

CC(=O)c1ncncn1 + N -> CN + O=Cc1ncncn1
Broken: C-C in CC(=O)c1ncncn1 360, N-H in N 449
Formed: C-N in CN 352, C-H in O=Cc1ncncn1 379
ΔH = 809 - 731 = 78 kJ/mol